Computed tautomers (isolated molecules, 298.15 K, ±1.4 to 3 kJ/mol)

tautomer A	tautomer B	ΔH (A to B) (kJ/mol)	ΔG (A to B) (kJ/mol)
CC(=O)CC(C)(C)C(N)=O	CC(O)=CC(C)(C)C(N)=O	32.1	36.3
CC(=O)CC(C)(C)C(N)=O	CC(=O)CC(C)(C)C(=N)O	52.6	56.1
CC(=O)CC(C)(C)C(N)=O	CC(O)=CC(C)(C)C(=N)O	94.4	100.1
CC(=O)CC(C)(C)C(N)=O	C=C(O)CC(C)(C)C(=N)O	99.6	104.9
CC1NC(=O)C1c1ccc(F)cc1	CC1NC(O)=C1c1ccc(F)cc1	108.2	108.1
CC1NC(=O)C1c1ccc(F)cc1	CC1N=C(O)C1c1ccc(F)cc1	63.1	63.9
C=CC(OC(=O)C[N+](=O)[O-])c1ccc(F)cc1	C=CC(OC(O)=C[N+](=O)[O-])c1ccc(F)cc1	45.1	50.4
C=CC(OC(=O)C[N+](=O)[O-])c1ccc(F)cc1	C=CC(OC(=O)C=[N+]([O-])O)c1ccc(F)cc1	25.3	30.2
C=CC(OC(=O)C[N+](=O)[O-])c1ccc(F)cc1	C=CC(OC(O)=C=[N+]([O-])O)c1ccc(F)cc1	248.2	246.6
COC(=O)COC=CC=O	COC(O)=COC=CC=O	110.4	109.0
O=C(C=CCCl)CS	OC(C=S)C=CCCl	59.4	63.1
O=C(C=CCCl)CS	OC(C=CCCl)=CS	14.4	16.9
CC(C)(C)CC(=N)C=O	CC(C)(C)C=C(N)C=O	-5.7	-5.4
CS(=O)CC(N)=S	CS(=O)C=C(N)S	63.5	59.6
CS(=O)CC(N)=S	CS(=O)CC(=N)S	46.5	45.4
C#Cc1nnn[nH]1	C#Cc1nn[nH]n1	-5.2	-4.9
C#CCC[N+](=O)[O-]	C#CCC=[N+]([O-])O	48.6	47.7
O=C1NC(O)C1B(O)O	OB(O)C1C(O)=NC1O	68.0	68.2
O=C1NC(O)C1B(O)O	OB(O)C1=C(O)NC1O	96.4	94.9
CC(=O)OC(=CF)C1CC1	C=C(O)OC(=CF)C1CC1	108.1	110.1
CSc1ccc2nc(S)[nH]c2c1	CSc1ccc2[nH]c(=S)[nH]c2c1	-33.9	-31.3
CSc1ccc2nc(S)[nH]c2c1	CSc1ccc2[nH]c(S)nc2c1	1.1	1.1